**Dissociation curves of C=O and O=C=O, O···C, calculated (gas phase, molecules kept rigid in the shapes that they have in contact, zero with the same shapes far apart, ±0.1 kcal/mol)**

distance (Å): interaction energy (kcal/mol)
- 2.42: -0.5
- 2.62: -2.6
- 2.82: -3.1
- 3.02: -2.9
- 3.22: -2.4
- 3.52: -1.8
- 3.82: -1.2
- 4.32: -0.7
- 4.82: -0.4
- 5.82: -0.2
- 6.82: -0.1
- 8.82: 0.0